**Computed proton affinities (isolated molecules, 298.15 K, from a machine-learned potential, ±2 kJ/mol)**

**C=CCOC(=O)C(N)SC**

{"ion_formed": "C=CCOC(=O)C([NH3+])SC", "atom": "N", "proton_affinity_kj_per_mol": 911}
{"ion_formed": "C=CCOC(=[OH+])C(N)SC", "atom": "O", "proton_affinity_kj_per_mol": 874}
{"ion_formed": "C=CCOC(=O)C(N)[SH+]C", "atom": "S", "proton_affinity_kj_per_mol": 852}

**CSc1cccc(N)n1**

{"ion_formed": "CSc1cccc(N)[nH+]1", "atom": "N", "proton_affinity_kj_per_mol": 951}
{"ion_formed": "CSc1cccc([NH3+])n1", "atom": "N", "proton_affinity_kj_per_mol": 876}
{"ion_formed": "C[SH+]c1cccc(N)n1", "atom": "S", "proton_affinity_kj_per_mol": 856}

**O=C(Cc1ccncc1)Cc1ccco1**

{"ion_formed": "O=C(Cc1cc[nH+]cc1)Cc1ccco1", "atom": "N", "proton_affinity_kj_per_mol": 958}
{"ion_formed": "[OH+]=C(Cc1ccncc1)Cc1ccco1", "atom": "O", "proton_affinity_kj_per_mol": 841}

**C#CC(O)C(=O)OCC(C)=O**

{"ion_formed": "C#CC(O)C(=[OH+])OCC(C)=O", "atom": "O", "proton_affinity_kj_per_mol": 842}
{"ion_formed": "C#CC(O)C(=O)OCC(C)=[OH+]", "atom": "O", "proton_affinity_kj_per_mol": 828}
{"ion_formed": "C#CC(O)C(=O)[OH+]CC(C)=O", "atom": "O", "proton_affinity_kj_per_mol": 783}